Computed electron affinities of radicals (isolated molecules, 298.15 K, ±0.5 kcal/mol)

{"radical": "[NH]Cc1cc(C(=O)O)no1", "anion": "[NH-]Cc1cc(C(=O)O)no1", "electron_affinity_kcal_per_mol": 37.9}
{"radical": "NC1C([S])CSC1(N)O", "anion": "NC1C([S-])CSC1(N)O", "electron_affinity_kcal_per_mol": 63.1}
{"radical": "NCc1cc(C([O])=O)no1", "anion": "NCc1cc(C(=O)[O-])no1", "electron_affinity_kcal_per_mol": 90.6}